# Geometry and vibrations, computed (isolated molecules, Å, at the energy minimum)

## OC[C@H](F)CC(F)(F)F, C4H6F4O

15
C4H6F4O
O -0.944 1.630 1.252
F -0.875 -1.264 -2.583
C 0.189 0.083 -0.992
C -0.417 -1.251 -1.329
H -0.957 -0.364 1.559
F 1.691 1.203 0.408
H 0.986 0.256 -1.711
H -0.575 0.847 -1.119
F 0.476 -2.245 -1.221
F -1.445 -1.566 -0.528
H 1.332 -0.761 0.641
H -0.315 2.355 1.261
C -0.228 0.440 1.502
C 0.774 0.147 0.408
H 0.308 0.491 2.453

Harmonic vibrations (cm^-1): 27, 77, 149, 170, 232, 307, 337, 372, 394, 446, 542, 560, 652, 692, 852, 866, 942, 955, 1057, 1078, 1133, 1162, 1204, 1244, 1285, 1299, 1358, 1388, 1401, 1431, 1445, 1486, 1504, 3043, 3083, 3092, 3134, 3151, 3833
Zero-point energy: 2.938 eV
Entropy at 298.15 K (vibrations below 60 cm^-1 counted as 60): 392.8 J/(mol K)
Rotational constants (GHz): 2.629, 0.992, 0.882

## OCC(F)CO, C3H7FO2

13
C3H7FO2
C -1.147 -0.657 -0.247
O -2.012 -0.407 -1.333
H -1.630 -0.424 0.707
H -0.920 -1.722 -0.265
H 1.396 -1.153 0.781
H -2.185 0.537 -1.351
H 2.008 1.580 0.584
F -0.214 1.494 -0.336
H 0.615 -0.043 -1.320
O 2.271 0.659 0.635
C 0.133 0.131 -0.359
H 0.592 0.111 1.725
C 1.094 -0.106 0.778

Harmonic vibrations (cm^-1): 108, 126, 178, 280, 368, 371, 411, 467, 566, 847, 904, 1060, 1078, 1106, 1128, 1145, 1228, 1248, 1288, 1374, 1394, 1412, 1438, 1454, 1498, 1507, 3018, 3026, 3092, 3103, 3116, 3835, 3837
Zero-point energy: 2.914 eV
Entropy at 298.15 K (vibrations below 60 cm^-1 counted as 60): 342.1 J/(mol K)
Rotational constants (GHz): 8.155, 1.994, 1.717

## OC[C@H](F)COC(F)(F)F, C4H6F4O2

16
C4H6F4O2
C 0.290 -1.205 0.298
O 2.299 0.075 0.723
H 0.550 0.383 -1.126
H 0.647 0.175 1.880
H -0.530 -1.731 0.789
C -0.254 -0.222 -0.713
H -0.777 -0.755 -1.505
F 1.030 -2.141 -0.422
F -2.577 2.237 0.084
H 2.829 -0.593 0.281
F -2.452 1.093 -1.738
H 1.532 -1.352 2.023
C 1.203 -0.578 1.326
O -1.173 0.604 0.015
C -1.752 1.574 -0.705
F -0.866 2.436 -1.210

Harmonic vibrations (cm^-1): 18, 46, 110, 132, 168, 240, 258, 338, 369, 426, 439, 480, 623, 629, 675, 688, 848, 898, 944, 1020, 1076, 1102, 1146, 1158, 1200, 1234, 1266, 1282, 1313, 1350, 1387, 1405, 1431, 1458, 1501, 1526, 3042, 3080, 3083, 3125, 3147, 3835
Zero-point energy: 3.068 eV
Entropy at 298.15 K (vibrations below 60 cm^-1 counted as 60): 416.6 J/(mol K)
Rotational constants (GHz): 2.483, 0.666, 0.612

## OC[C@H](O)Cc1ccc(C(F)(F)F)cc1, C10H11F3O2

26
C10H11F3O2
C 0.316 0.395 -1.393
F -1.985 -3.543 -2.608
C 0.908 0.860 1.901
C -0.007 1.490 0.854
C -1.457 -0.390 0.021
H 1.852 2.689 2.455
O 2.120 0.393 1.321
H -0.898 1.874 1.354
H 1.919 -0.342 0.737
F -2.374 -1.944 -3.992
H 0.458 2.260 3.463
C 1.333 1.862 2.952
O 2.150 1.265 3.934
H 0.551 -0.636 -3.263
H -2.612 -2.032 -0.740
C -0.012 -0.564 -2.344
C -0.401 0.496 -0.201
H 0.517 2.332 0.399
F -0.412 -2.819 -3.892
C -1.067 -1.437 -2.105
H 2.847 0.802 3.460
C -1.794 -1.351 -0.922
C -1.456 -2.440 -3.148
H 0.390 0.030 2.393
H 1.137 1.074 -1.577
H -2.023 -0.325 0.941

Harmonic vibrations (cm^-1): 1, 41, 42, 56, 114, 134, 181, 205, 243, 286, 315, 337, 367, 408, 408, 421, 432, 468, 500, 567, 585, 609, 642, 646, 753, 773, 836, 851, 859, 885, 908, 978, 993, 1038, 1044, 1063, 1091, 1096, 1126, 1132, 1179, 1195, 1206, 1206, 1220, 1236, 1286, 1309, 1337, 1350, 1359, 1377, 1387, 1424, 1449, 1457, 1484, 1507, 1560, 1628, 1669, 3007, 3022, 3046, 3099, 3110, 3179, 3186, 3211, 3212, 3818, 3830
Zero-point energy: 5.454 eV
Entropy at 298.15 K (vibrations below 60 cm^-1 counted as 60): 500.4 J/(mol K)
Rotational constants (GHz): 1.788, 0.217, 0.214